Proton affinities (computed, isolated molecules, 298.15 K, ±0.5 kcal/mol)

**COCN=CCC(C)C**

| ion formed | atom | proton affinity (kcal/mol) |
| --- | --- | --- |
| COC[NH+]=CCC(C)C | N | 226.6 |
| C[OH+]CN=CCC(C)C | O | 198.3 |

**Nc1cc(C(=O)O)on1**

| ion formed | atom | proton affinity (kcal/mol) |
| --- | --- | --- |
| Nc1cc(C(=O)O)o[nH+]1 | N | 208.4 |
| [NH3+]c1cc(C(=O)O)on1 | N | 193.7 |
| Nc1cc(C(O)=[OH+])on1 | O | 192.1 |
| Nc1cc(C(=O)[OH2+])on1 | O | 171.2 |

**CSNC(=S)NN**

| ion formed | atom | proton affinity (kcal/mol) |
| --- | --- | --- |
| CSNC(=[SH+])NN | S | 219.1 |
| CSNC(=S)N[NH3+] | N | 209.6 |
| C[SH+]NC(=S)NN | S | 197.9 |

**C=C(C)BCS(C)(=O)=O**

| ion formed | atom | proton affinity (kcal/mol) |
| --- | --- | --- |
| C=C(C)BCS(C)(=O)=[OH+] | O | 199.9 |

**C=CC(=S)CBr**

| ion formed | atom | proton affinity (kcal/mol) |
| --- | --- | --- |
| C=CC(=[SH+])CBr | S | 198.1 |